**Electron affinities of radicals, calculated (isolated molecules, 298.15 K, machine-learned potential, ±0.02 eV)**

{"radical": "[O]C(=O)CC(O)Cc1ccccc1", "anion": "O=C([O-])CC(O)Cc1ccccc1", "electron_affinity_ev": 3.952}
{"radical": "O=C(O)[CH]C(O)Cc1ccccc1", "anion": "O=C(O)[CH-]C(O)Cc1ccccc1", "electron_affinity_ev": 2.255}
{"radical": "CC[C]1CCC(N(C)C)C1=O", "anion": "CC[C-]1CCC(N(C)C)C1=O", "electron_affinity_ev": 1.755}
{"radical": "CCC1CC[C](N(C)C)C1=O", "anion": "CCC1CC[C-](N(C)C)C1=O", "electron_affinity_ev": 1.133}
{"radical": "[CH2]C(=O)c1c[nH]c2cc(OC)ccc12", "anion": "[CH2-]C(=O)c1c[nH]c2cc(OC)ccc12", "electron_affinity_ev": 1.827}
{"radical": "COc1ccc2c(c1)[N]C=C2C(C)=O", "anion": "COc1ccc2c(C(C)=O)c[n-]c2c1", "electron_affinity_ev": 2.928}
{"radical": "[NH]C(=O)CC=CC(=O)CF", "anion": "[NH-]C(=O)CC=CC(=O)CF", "electron_affinity_ev": 3.291}
{"radical": "NC(=O)[CH]C=CC(=O)CF", "anion": "NC(=O)[CH-]C=CC(=O)CF", "electron_affinity_ev": 2.626}
{"radical": "NC(=O)CC=CC(=O)[CH]F", "anion": "NC(=O)CC=CC(=O)[CH-]F", "electron_affinity_ev": 2.622}
{"radical": "[CH2]C(=O)NC1(NC(=O)c2ncnc3ccccc23)CCC1", "anion": "[CH2-]C(=O)NC1(NC(=O)c2ncnc3ccccc23)CCC1", "electron_affinity_ev": 1.883}
{"radical": "CC(=O)[N]C1(NC(=O)c2ncnc3ccccc23)CCC1", "anion": "CC(=O)[N-]C1(NC(=O)c2ncnc3ccccc23)CCC1", "electron_affinity_ev": 3.140}
{"radical": "CC(=O)NC1([N]C(=O)c2ncnc3ccccc23)CCC1", "anion": "CC(=O)NC1([N-]C(=O)c2ncnc3ccccc23)CCC1", "electron_affinity_ev": 3.629}
{"radical": "CC[C](Br)C=O", "anion": "CC[C-](Br)C=O", "electron_affinity_ev": 2.039}
{"radical": "[CH2]C(=O)OC(=O)CO", "anion": "[CH2-]C(=O)OC(=O)CO", "electron_affinity_ev": 2.798}
{"radical": "CC(=O)OC(=O)[CH]O", "anion": "CC(=O)OC(=O)[CH-]O", "electron_affinity_ev": 1.991}
{"radical": "CC(=O)OC(=O)C[O]", "anion": "CC(=O)OC(=O)C[O-]", "electron_affinity_ev": 2.756}